Computed positions (pm), displacements from the relaxed shape (pm), forces (nN, ±0.014) and work on the way back, half of force times distance (zJ), distorted molecules. Atoms in the order of the SMILES, hydrogens last

Fc1ccc(COCCCl)cc1

atom x y z dx dy dz Fx Fy Fz work
F1 -111.9 213.9 -372.3 0.6 2.4 -0.4 0.329 -0.025 0.476 0
C2 -46.7 153.7 -269.9 2.1 2.5 0.3 -1.042 -1.829 -0.891 4
C3 -50.8 12.7 -266.1 -0.5 -0.1 -2.7 3.543 3.148 4.702 7
C4 19.7 -48.3 -156.3 4.1 0.6 1.8 -3.210 1.545 -3.632 9
C5 78.6 27.8 -59.8 -2.9 1.3 1.1 2.708 1.874 1.435 2
C6 154.6 -40.6 53.5 2.3 2.5 1.1 -3.563 -1.644 -1.112 7
O7 68.6 -134.4 122.7 -0.6 0.3 1.2 0.980 1.007 -0.400 0
C8 -33.5 -66.7 193.3 0.2 4.0 -0.6 -1.555 -4.904 -0.693 10
C9 -115.4 -181.4 262.8 -3.5 -1.2 0.4 2.594 2.148 -0.464 6
Cl10 -245.1 -108.6 353.0 -0.2 0.0 -3.8 -1.198 0.431 0.789 1
C11 83.6 169.1 -70.7 3.5 3.9 -0.1 -2.002 -1.664 -1.077 7
C12 14.7 233.2 -174.9 -0.5 4.1 1.1 1.059 -2.346 0.748 5
H13 -100.5 -40.8 -339.0 1.4 3.1 0.5 -1.384 -1.623 -2.102 4
H14 13.4 -153.6 -150.0 -1.9 3.2 0.4 0.367 -1.506 0.420 3
H15 233.0 -100.7 15.8 -2.2 2.0 1.0 1.316 -0.886 -0.732 3
H16 194.1 28.8 121.4 1.5 -2.5 -0.7 0.822 1.825 1.627 2
H17 -97.9 -14.7 124.8 1.3 -1.3 -2.9 -0.559 0.861 -0.325 0
H18 7.4 -5.0 267.0 -1.0 -2.8 -1.3 0.882 1.986 1.825 4
H19 -155.5 -248.6 190.7 0.2 -0.8 1.0 -0.433 -0.677 -0.838 0
H20 -50.2 -234.1 331.8 -1.2 1.9 0.8 -0.101 -0.080 -0.076 0
H21 130.0 225.1 7.1 0.1 0.5 2.2 0.509 0.614 0.496 -1
H22 12.0 337.8 -184.0 -1.0 1.1 0.8 -0.065 1.745 -0.174 -1

Sum of the work: 73 zJ. Energy above the relaxed shape: 72 zJ

CP(C)/C=C\[C@H]1C[C@@H]1CO

atom x y z dx dy dz Fx Fy Fz work
C1 127.9 284.6 23.5 -19.8 -7.9 0.1 8.006 12.006 -10.855 127
P2 48.5 170.2 105.5 -0.6 7.6 -3.0 -6.714 -7.974 5.267 36
C3 -68.3 266.1 230.5 -16.4 -5.2 13.4 11.098 -4.274 0.097 79
C4 -79.1 139.1 -17.4 -5.9 7.6 4.5 0.519 -12.881 -1.094 53
C5 -114.9 1.7 -70.2 -6.6 -8.2 -4.4 -2.299 16.434 -1.093 57
C6 -62.4 -116.5 -37.0 -5.9 2.2 -20.0 7.355 -7.134 9.006 120
C7 -149.3 -235.9 -13.3 -3.6 4.8 10.5 6.968 -2.170 -1.015 23
C8 -29.4 -228.2 -129.3 0.0 1.1 -12.4 8.351 -5.013 28.733 181
C9 96.6 -316.7 -89.1 4.4 -2.6 5.4 -0.403 4.302 -1.635 11
O10 225.1 -256.4 -132.4 14.0 -5.7 6.5 -2.642 -3.598 0.644 6
H11 75.0 381.8 -32.3 -9.1 11.0 -14.2 1.045 -4.076 2.067 42
H12 199.2 337.6 83.4 -18.0 0.4 -11.0 0.523 0.625 1.722 14
H13 215.9 257.5 -62.8 10.5 10.1 -5.7 -4.472 -0.304 3.301 34
H14 19.4 309.3 285.7 7.3 -6.1 -7.8 -1.463 -1.778 1.923 7
H15 -130.9 195.3 270.1 -2.6 -16.6 3.3 -2.522 -1.388 1.979 -18
H16 -86.4 351.0 188.3 13.6 -0.3 27.6 -4.924 7.492 -4.845 101
H17 -123.5 224.1 -49.7 -3.4 6.0 18.5 -2.842 3.592 -2.356 6
H18 -187.9 2.6 -152.7 -6.4 -0.1 -6.7 0.180 0.127 0.607 3
H19 7.5 -116.8 54.5 -3.5 -3.1 -12.8 -0.810 1.052 -2.597 -16
H20 -143.4 -310.3 69.1 -4.6 1.1 11.5 0.354 1.707 -1.157 7
H21 -235.6 -215.0 -55.6 9.2 12.2 9.0 -7.023 0.096 -2.733 44
H22 -59.2 -218.7 -208.5 -8.1 -12.9 11.8 -8.354 1.965 -24.596 124
H23 97.5 -352.5 13.8 -1.6 -12.7 2.1 -0.093 1.228 0.403 7
H24 94.3 -399.9 -146.3 8.6 7.1 4.5 -0.584 -4.531 -2.846 25
H25 207.7 -172.1 -100.7 -7.2 -7.7 -3.8 0.747 4.497 1.071 22

Sum of the work: 1096 zJ. Energy above the relaxed shape: 1079 zJ

N/C=C\[C@H](C=O)C1CC1

atom x y z dx dy dz Fx Fy Fz work
N1 -92.4 -156.4 -222.5 10.9 -0.3 9.8 -9.876 0.068 -4.740 77
C2 30.6 -118.9 -181.3 7.7 5.4 5.6 -4.303 -9.731 -14.894 85
C3 44.7 -51.4 -84.4 -5.7 2.9 -8.9 8.896 13.248 20.409 97
C4 -69.6 17.8 14.9 -10.9 15.9 2.7 2.274 -10.402 -3.527 100
C5 -118.0 124.9 -59.3 1.4 10.5 8.6 -11.302 -11.814 -5.499 94
O6 -202.4 100.4 -148.5 16.6 -2.3 -12.6 -0.681 1.119 1.984 19
C7 -7.6 45.8 135.4 5.2 -5.8 -12.0 -3.105 2.629 11.568 85
C8 111.0 118.3 167.3 -7.7 -4.2 2.2 7.060 2.235 -1.904 34
C9 104.6 -33.7 215.2 5.6 -18.2 -6.4 -5.758 10.795 -8.211 88
H10 -113.0 -183.3 -323.3 -4.5 4.2 4.2 2.118 0.510 2.920 -2
H11 -182.2 -95.3 -201.6 -4.6 -2.9 5.8 4.684 -1.962 0.274 7
H12 102.4 -164.6 -243.6 -1.9 0.6 1.8 2.128 -0.381 -0.141 2
H13 166.3 -43.4 -40.8 12.3 -6.1 9.8 -6.090 0.238 -2.104 48
H14 -143.5 -68.6 30.3 -7.0 5.2 4.6 0.958 2.362 -0.674 -1
H15 -67.4 197.2 -80.8 -4.2 -12.2 -14.7 9.396 14.411 -1.635 96
H16 -97.1 92.9 210.1 -3.5 4.3 1.0 3.537 -2.813 -2.386 13
H17 123.0 208.2 242.0 1.1 2.7 8.0 -1.007 -3.467 -2.239 14
H18 185.0 129.5 80.4 1.9 -3.2 1.2 -1.745 0.161 2.104 1
H19 82.2 -17.7 304.7 -7.0 7.9 -23.9 -2.211 -0.853 12.325 143
H20 157.5 -102.0 172.8 8.3 -4.6 0.5 5.027 -6.354 -3.628 -35

Sum of the work: 965 zJ. Energy above the relaxed shape: 984 zJ

C[S@](=O)[C@@H](Br)Cc1ccc(N)cc1

atom x y z dx dy dz Fx Fy Fz work
C1 371.0 -81.7 149.4 -8.3 -1.7 -11.0 1.757 -0.800 11.665 71
S2 352.0 -23.5 -3.0 -14.7 1.2 7.0 10.237 -11.156 -5.316 101
O3 386.8 109.3 -14.9 7.0 -13.7 -8.2 1.456 11.781 0.279 77
C4 201.5 -51.7 -39.1 13.3 2.4 -3.5 -14.259 -1.944 2.423 101
Br5 148.4 -241.6 -31.3 -9.7 3.9 13.6 1.000 -0.019 -0.747 10
C6 92.9 14.0 53.0 -5.0 -1.3 -11.7 16.615 1.330 11.814 112
C7 -31.6 25.6 12.2 12.2 -0.4 -3.4 -10.165 -12.745 10.239 77
C8 -143.5 -68.1 83.4 -1.7 -4.2 26.8 -0.423 3.625 -8.327 119
C9 -271.5 -58.2 13.3 0.1 -2.4 5.1 4.084 -1.018 4.065 -12
C10 -312.8 29.2 -84.2 -6.1 -13.8 -0.4 12.455 9.026 0.132 100
N11 -427.7 55.6 -138.6 10.8 0.2 -10.3 -9.448 -8.315 3.049 68
C12 -211.5 133.7 -115.7 -2.5 -0.1 9.5 0.953 -2.928 -3.259 17
C13 -62.0 105.0 -76.1 17.6 -20.0 -0.2 -12.782 13.854 -13.584 250
H14 306.7 -13.9 226.8 -14.0 -0.6 3.7 2.760 -2.014 -2.326 23
H15 336.0 -194.2 180.6 -10.4 -10.9 11.7 2.059 4.394 -2.284 48
H16 495.5 -55.9 169.7 10.9 15.9 -16.5 -5.961 -1.718 -0.427 43
H17 173.9 -19.2 -133.4 3.2 -2.4 3.0 0.168 0.752 -3.517 6
H18 145.5 124.4 86.9 5.2 9.5 6.6 -2.201 -4.006 -1.897 31
H19 104.0 -40.2 164.0 3.1 -2.1 4.4 -0.721 1.757 -4.610 13
H20 -120.6 -162.9 135.9 -4.2 -21.1 8.5 0.092 1.823 0.062 19
H21 -348.5 -113.2 53.6 -2.0 13.1 11.5 -2.539 -2.965 1.385 9
H22 -420.5 95.5 -226.9 27.4 -4.8 -9.0 -0.736 0.374 -2.732 -1
H23 -486.6 -41.1 -122.3 4.9 -10.9 2.5 1.569 5.699 -2.332 30
H24 -249.6 214.3 -215.7 -14.5 2.1 -20.6 2.689 -3.697 5.339 78
H25 -6.2 184.0 -127.0 -0.8 -12.7 -18.2 1.343 -1.093 0.905 2

Sum of the work: 1390 zJ. Energy above the relaxed shape: 1438 zJ

C[C@H](Cl)c1ccco1

atom x y z dx dy dz Fx Fy Fz work
C1 157.5 -82.8 128.0 -1.2 1.0 -3.3 3.514 -2.896 1.868 7
C2 140.7 12.3 19.5 3.3 3.8 6.5 -2.251 -1.584 -5.130 23
Cl3 202.7 171.2 63.7 0.2 -1.3 9.6 -0.046 0.671 0.034 0
C4 -5.9 9.7 -23.2 -2.1 -9.9 5.9 2.967 3.348 -4.535 33
C5 -64.3 19.5 -151.7 -0.4 6.1 -1.1 0.815 -2.096 4.528 9
C6 -204.0 29.4 -123.4 -0.1 -2.1 3.7 1.722 0.279 -2.604 5
C7 -214.5 41.9 8.6 2.9 -5.5 1.9 -4.074 1.940 2.234 9
O8 -94.6 40.1 69.8 1.9 0.0 1.4 -1.548 -1.123 1.705 0
H9 266.3 -91.8 150.3 2.3 -4.8 -7.6 -1.200 0.200 0.401 3
H10 103.6 -53.4 214.7 2.0 -4.6 -2.2 -0.475 0.641 1.358 3
H11 125.1 -184.9 105.3 0.0 -0.8 0.0 -0.221 0.437 -0.657 0
H12 195.0 -22.6 -74.0 -0.6 1.0 -1.0 -0.603 0.976 1.899 0
H13 -16.1 -2.3 -243.5 -1.9 -0.7 1.4 0.457 0.053 -0.909 1
H14 -277.1 35.4 -200.6 6.0 2.9 -0.8 -1.028 -0.052 0.111 3
H15 -305.7 69.3 66.1 -3.8 5.7 -4.8 1.973 -0.791 -0.306 5

Sum of the work: 104 zJ. Energy above the relaxed shape: 103 zJ